**Bond dissociation enthalpies, computed (gas phase, 298.15 K, from a machine-learned potential, ±3 kJ/mol)**

COC(=O)c1cc2ccc(C(C)=O)cc2o1:

| bond | radicals formed | bond dissociation enthalpy (kJ/mol) |
| --- | --- | --- |
| C-O | methyl radical, [CH3] + CC(=O)c1ccc2cc(C([O])=O)oc2c1 | 374 |
| C-O | methoxy radical, C[O] + CC(=O)c1ccc2cc([C]=O)oc2c1 | 420 |
| C-C | CO[C]=O + CC(=O)c1ccc2c[c]oc2c1 | 471 |
| C-C | COC(=O)c1cc2cc[c]cc2o1 + acetyl radical, C[C]=O | 411 |
| C-C | COC(=O)c1cc2ccc([C]=O)cc2o1 + methyl radical, [CH3] | 356 |
| C-H | [CH2]OC(=O)c1cc2ccc(C(C)=O)cc2o1 + hydrogen atom, [H] | 416 |
| C-H | COC(=O)c1[c]c2ccc(C(C)=O)cc2o1 + hydrogen atom, [H] | 507 |
| C-H | COC(=O)c1cc2[c]cc(C(C)=O)cc2o1 + hydrogen atom, [H] | 476 |
| C-H | COC(=O)c1cc2c[c]c(C(C)=O)cc2o1 + hydrogen atom, [H] | 471 |
| C-H | [CH2]C(=O)c1ccc2cc(C(=O)OC)oc2c1 + hydrogen atom, [H] | 405 |
| C-H | COC(=O)c1cc2ccc(C(C)=O)[c]c2o1 + hydrogen atom, [H] | 479 |

COC(=O)c1cc2ccc(C(N)=O)cc2o1:

| bond | radicals formed | bond dissociation enthalpy (kJ/mol) |
| --- | --- | --- |
| C-O | methyl radical, [CH3] + NC(=O)c1ccc2cc(C([O])=O)oc2c1 | 374 |
| C-O | methoxy radical, C[O] + NC(=O)c1ccc2cc([C]=O)oc2c1 | 420 |
| C-C | CO[C]=O + NC(=O)c1ccc2c[c]oc2c1 | 471 |
| C-C | COC(=O)c1cc2cc[c]cc2o1 + N[C]=O | 421 |
| C-N | COC(=O)c1cc2ccc([C]=O)cc2o1 + amino radical, [NH2] | 410 |
| C-H | [CH2]OC(=O)c1cc2ccc(C(N)=O)cc2o1 + hydrogen atom, [H] | 416 |
| C-H | COC(=O)c1[c]c2ccc(C(N)=O)cc2o1 + hydrogen atom, [H] | 507 |
| C-H | COC(=O)c1cc2[c]cc(C(N)=O)cc2o1 + hydrogen atom, [H] | 477 |
| C-H | COC(=O)c1cc2c[c]c(C(N)=O)cc2o1 + hydrogen atom, [H] | 466 |
| N-H | COC(=O)c1cc2ccc(C([NH])=O)cc2o1 + hydrogen atom, [H] | 461 |
| C-H | COC(=O)c1cc2ccc(C(N)=O)[c]c2o1 + hydrogen atom, [H] | 475 |

COC(=O)c1cc2ccc(C)cc2o1:

| bond | radicals formed | bond dissociation enthalpy (kJ/mol) |
| --- | --- | --- |
| C-O | methyl radical, [CH3] + Cc1ccc2cc(C([O])=O)oc2c1 | 371 |
| C-O | methoxy radical, C[O] + Cc1ccc2cc([C]=O)oc2c1 | 417 |
| C-C | CO[C]=O + Cc1ccc2c[c]oc2c1 | 473 |
| C-C | COC(=O)c1cc2cc[c]cc2o1 + methyl radical, [CH3] | 433 |
| C-H | [CH2]OC(=O)c1cc2ccc(C)cc2o1 + hydrogen atom, [H] | 415 |
| C-H | COC(=O)c1[c]c2ccc(C)cc2o1 + hydrogen atom, [H] | 505 |
| C-H | COC(=O)c1cc2[c]cc(C)cc2o1 + hydrogen atom, [H] | 475 |
| C-H | COC(=O)c1cc2c[c]c(C)cc2o1 + hydrogen atom, [H] | 473 |
| C-H | [CH2]c1ccc2cc(C(=O)OC)oc2c1 + hydrogen atom, [H] | 370 |
| C-H | COC(=O)c1cc2ccc(C)[c]c2o1 + hydrogen atom, [H] | 482 |

COC(=O)c1cc2ccc(C3CC3)cc2o1:

| bond | radicals formed | bond dissociation enthalpy (kJ/mol) |
| --- | --- | --- |
| C-O | methyl radical, [CH3] + [O]C(=O)c1cc2ccc(C3CC3)cc2o1 | 370 |
| C-O | methoxy radical, C[O] + O=[C]c1cc2ccc(C3CC3)cc2o1 | 416 |
| C-C | CO[C]=O + [c]1cc2ccc(C3CC3)cc2o1 | 473 |
| C-C | COC(=O)c1cc2cc[c]cc2o1 + [CH]1CC1 | 472 |
| C-H | [CH2]OC(=O)c1cc2ccc(C3CC3)cc2o1 + hydrogen atom, [H] | 415 |
| C-H | COC(=O)c1[c]c2ccc(C3CC3)cc2o1 + hydrogen atom, [H] | 505 |
| C-H | COC(=O)c1cc2[c]cc(C3CC3)cc2o1 + hydrogen atom, [H] | 474 |
| C-H | COC(=O)c1cc2c[c]c(C3CC3)cc2o1 + hydrogen atom, [H] | 471 |
| C-H | COC(=O)c1cc2ccc([C]3CC3)cc2o1 + hydrogen atom, [H] | 403 |
| C-H | COC(=O)c1cc2ccc(C3[CH]C3)cc2o1 + hydrogen atom, [H] | 453 |
| C-H | COC(=O)c1cc2ccc(C3CC3)[c]c2o1 + hydrogen atom, [H] | 480 |

COC(=O)c1cc2ccc(C=O)cc2o1:

| bond | radicals formed | bond dissociation enthalpy (kJ/mol) |
| --- | --- | --- |
| C-O | methyl radical, [CH3] + [O]C(=O)c1cc2ccc(C=O)cc2o1 | 375 |
| C-O | methoxy radical, C[O] + O=[C]c1cc2ccc(C=O)cc2o1 | 421 |
| C-C | CO[C]=O + O=Cc1ccc2c[c]oc2c1 | 471 |
| C-C | COC(=O)c1cc2cc[c]cc2o1 + formyl radical, [CH]=O | 416 |
| C-H | [CH2]OC(=O)c1cc2ccc(C=O)cc2o1 + hydrogen atom, [H] | 416 |
| C-H | COC(=O)c1[c]c2ccc(C=O)cc2o1 + hydrogen atom, [H] | 507 |
| C-H | COC(=O)c1cc2[c]cc(C=O)cc2o1 + hydrogen atom, [H] | 476 |
| C-H | COC(=O)c1cc2c[c]c(C=O)cc2o1 + hydrogen atom, [H] | 478 |
| C-H | COC(=O)c1cc2ccc([C]=O)cc2o1 + hydrogen atom, [H] | 381 |
| C-H | COC(=O)c1cc2ccc(C=O)[c]c2o1 + hydrogen atom, [H] | 486 |

COC(=O)c1cc2ccc(CN)cc2o1:

| bond | radicals formed | bond dissociation enthalpy (kJ/mol) |
| --- | --- | --- |
| C-O | methyl radical, [CH3] + NCc1ccc2cc(C([O])=O)oc2c1 | 370 |
| C-O | methoxy radical, C[O] + NCc1ccc2cc([C]=O)oc2c1 | 417 |
| C-C | CO[C]=O + NCc1ccc2c[c]oc2c1 | 472 |
| C-C | COC(=O)c1cc2cc[c]cc2o1 + [CH2]N | 400 |
| C-N | [CH2]c1ccc2cc(C(=O)OC)oc2c1 + amino radical, [NH2] | 302 |
| C-H | [CH2]OC(=O)c1cc2ccc(CN)cc2o1 + hydrogen atom, [H] | 415 |
| C-H | COC(=O)c1[c]c2ccc(CN)cc2o1 + hydrogen atom, [H] | 505 |
| C-H | COC(=O)c1cc2[c]cc(CN)cc2o1 + hydrogen atom, [H] | 475 |
| C-H | COC(=O)c1cc2c[c]c(CN)cc2o1 + hydrogen atom, [H] | 473 |
| C-H | COC(=O)c1cc2ccc([CH]N)cc2o1 + hydrogen atom, [H] | 329 |
| N-H | COC(=O)c1cc2ccc(C[NH])cc2o1 + hydrogen atom, [H] | 420 |
| C-H | COC(=O)c1cc2ccc(CN)[c]c2o1 + hydrogen atom, [H] | 482 |

COC(=O)c1cc2ccc(CO)cc2o1:

| bond | radicals formed | bond dissociation enthalpy (kJ/mol) |
| --- | --- | --- |
| C-O | methyl radical, [CH3] + [O]C(=O)c1cc2ccc(CO)cc2o1 | 372 |
| C-O | methoxy radical, C[O] + O=[C]c1cc2ccc(CO)cc2o1 | 418 |
| C-C | CO[C]=O + OCc1ccc2c[c]oc2c1 | 473 |
| C-C | COC(=O)c1cc2cc[c]cc2o1 + [CH2]O | 416 |
| C-O | [CH2]c1ccc2cc(C(=O)OC)oc2c1 + hydroxyl radical, [OH] | 336 |
| C-H | [CH2]OC(=O)c1cc2ccc(CO)cc2o1 + hydrogen atom, [H] | 416 |
| C-H | COC(=O)c1[c]c2ccc(CO)cc2o1 + hydrogen atom, [H] | 506 |
| C-H | COC(=O)c1cc2[c]cc(CO)cc2o1 + hydrogen atom, [H] | 475 |
| C-H | COC(=O)c1cc2c[c]c(CO)cc2o1 + hydrogen atom, [H] | 477 |
| C-H | COC(=O)c1cc2ccc([CH]O)cc2o1 + hydrogen atom, [H] | 345 |
| O-H | COC(=O)c1cc2ccc(C[O])cc2o1 + hydrogen atom, [H] | 441 |
| C-H | COC(=O)c1cc2ccc(CO)[c]c2o1 + hydrogen atom, [H] | 483 |

COC(=O)c1cc2ccc(N(C)C)cc2o1:

| bond | radicals formed | bond dissociation enthalpy (kJ/mol) |
| --- | --- | --- |
| C-O | methyl radical, [CH3] + CN(C)c1ccc2cc(C([O])=O)oc2c1 | 369 |
| C-O | methoxy radical, C[O] + CN(C)c1ccc2cc([C]=O)oc2c1 | 415 |
| C-C | CO[C]=O + CN(C)c1ccc2c[c]oc2c1 | 476 |
| C-N | COC(=O)c1cc2cc[c]cc2o1 + C[N]C | 397 |
| C-N | C[N]c1ccc2cc(C(=O)OC)oc2c1 + methyl radical, [CH3] | 286 |
| C-H | [CH2]OC(=O)c1cc2ccc(N(C)C)cc2o1 + hydrogen atom, [H] | 415 |
| C-H | COC(=O)c1[c]c2ccc(N(C)C)cc2o1 + hydrogen atom, [H] | 505 |
| C-H | COC(=O)c1cc2[c]cc(N(C)C)cc2o1 + hydrogen atom, [H] | 474 |
| C-H | COC(=O)c1cc2c[c]c(N(C)C)cc2o1 + hydrogen atom, [H] | 467 |
| C-H | [CH2]N(C)c1ccc2cc(C(=O)OC)oc2c1 + hydrogen atom, [H] | 377 |
| C-H | COC(=O)c1cc2ccc(N(C)C)[c]c2o1 + hydrogen atom, [H] | 478 |